**Enthalpies of isomers, computed (isolated molecules, 298.15 K, ±0.3 kcal/mol)**

**C11H14N2O2S**

{"isomer": "O=C(Nc1ccccc1)[C@H]1CNCS[C@H]1O", "enthalpy_above_the_lowest_of_these_kcal_per_mol": 0.0}
{"isomer": "O=C(Nc1ccccc1)[C@H]1CNCS[C@@H]1O", "enthalpy_above_the_lowest_of_these_kcal_per_mol": 1.0}

**C6H12N2**

{"isomer": "CC#CC[C@H](N)CN", "enthalpy_above_the_lowest_of_these_kcal_per_mol": 27.0}
{"isomer": "C#CCNCN(C)C", "enthalpy_above_the_lowest_of_these_kcal_per_mol": 49.1}
{"isomer": "CC(C)(C)CN=C=N", "enthalpy_above_the_lowest_of_these_kcal_per_mol": 0.0}